# Computed bonds broken and formed (gas phase, 298.15 K, bond dissociation enthalpies in kJ/mol, ±3 kJ/mol)

COC(=O)C1CN(C(F)(F)F)CCO1 + OO -> COO + O=C(O)C1CN(C(F)(F)F)CCO1; broken O-C in COC(=O)C1CN(C(F)(F)F)CCO1 419, O-O in OO 210; formed O-O in COO 184, C-O in O=C(O)C1CN(C(F)(F)F)CCO1 458; ΔH 629 - 642 = -13 kJ/mol

CC(CCC(N)=O)C(=O)O + F -> NF + CC(CCC=O)C(=O)O; broken N-C in CC(CCC(N)=O)C(=O)O 419, F-H in F 570; formed N-F in NF 292, C-H in CC(CCC=O)C(=O)O 374; ΔH 989 - 666 = 323 kJ/mol

CN(C)c1cccc(C=CCCN)c1 + N -> CN(C)c1cccc(C=CN)c1 + CCN; broken C-C in CN(C)c1cccc(C=CCCN)c1 426, N-H in N 449; formed C-N in CN(C)c1cccc(C=CN)c1 428, C-H in CCN 426; ΔH 875 - 854 = 21 kJ/mol